Calculated binding of pairs of molecules (gas phase, best geometry found, against the relaxed molecules far apart, from a machine-learned potential, ±0.1 kcal/mol)

pair: energy gained on contact (kcal/mol); closest contact
- C/C=N/C with CBr: 4.1; N···H 2.38 Å
- C=C/C=N/Br with CO: 6.5; N···H 2.02 Å
- CC(N)=O with OCCO: 10.9; O···H 1.81 Å